**Bonds broken and formed, calculated (gas phase, 298.15 K, bond dissociation enthalpies in kcal/mol, from a machine-learned potential, ±0.5 kcal/mol)**

CC(CCl)CC1CC1 + hydrogen bromide, Br -> CC(Br)CCl + methylcyclopropane, CC1CC1; broken C-C in CC(CCl)CC1CC1 84.6, Br-H in hydrogen bromide, Br 87.2; formed C-Br in CC(Br)CCl 69.4, C-H in methylcyclopropane, CC1CC1 98.5; ΔH 171.8 - 167.9 = 3.9 kcal/mol

CC(CCl)CCO + chloromethane, CCl -> CCC(C)CCO + chlorine, ClCl; broken C-Cl in CC(CCl)CCO 86.0, C-Cl in chloromethane, CCl 83.6; formed C-C in CCC(C)CCO 88.5, Cl-Cl in chlorine, ClCl 57.8; ΔH 169.6 - 146.3 = 23.3 kcal/mol